Computed vibrations (isolated molecules, harmonic)

CN(/C=C\O)CCl, C4H8ClNO:

Vibrational wavenumbers, cm⁻¹: 37, 109, 170, 203, 228, 281, 400, 480, 564, 633, 672, 723, 770, 898, 948, 962, 1063, 1099, 1150, 1163, 1222, 1281, 1322, 1348, 1370, 1421, 1458, 1493, 1497, 1519, 1718, 3018, 3099, 3108, 3142, 3172, 3188, 3234, 3706
Zero-point energy: 77.0 kcal/mol
Entropy at 298.15 K (vibrations below 60 cm^-1 counted as 60): 371.6 J/(mol K)
Rotational constants (GHz): 4.314, 1.136, 1.043

CN(/C=C/O)CN, C4H10N2O:

Vibrational wavenumbers, cm⁻¹: 125, 150, 172, 205, 238, 291, 296, 350, 401, 456, 541, 590, 800, 805, 903, 923, 933, 1086, 1090, 1110, 1149, 1162, 1213, 1314, 1338, 1354, 1398, 1400, 1427, 1461, 1494, 1501, 1524, 1674, 1722, 2977, 3066, 3078, 3116, 3123, 3142, 3223, 3516, 3602, 3834
Zero-point energy: 93.3 kcal/mol
Entropy at 298.15 K (vibrations below 60 cm^-1 counted as 60): 367.9 J/(mol K)
Rotational constants (GHz): 4.118, 1.671, 1.320

CN(/C=C/O)C[N+](=O)[O-], C4H8N2O3:

Vibrational wavenumbers, cm⁻¹: 24, 59, 125, 177, 206, 232, 295, 344, 352, 415, 464, 502, 562, 599, 783, 805, 883, 910, 919, 1047, 1108, 1132, 1159, 1212, 1235, 1325, 1343, 1363, 1393, 1399, 1419, 1464, 1486, 1492, 1525, 1608, 1733, 3009, 3098, 3102, 3145, 3167, 3181, 3240, 3834
Zero-point energy: 84.2 kcal/mol
Entropy at 298.15 K (vibrations below 60 cm^-1 counted as 60): 403.9 J/(mol K)
Rotational constants (GHz): 2.536, 1.047, 0.884

CN(/C=C\O)Cc1ccc([N+](=O)[O-])cc1, C10H12N2O3:

Vibrational wavenumbers, cm⁻¹: 18, 38, 49, 63, 79, 142, 170, 227, 247, 258, 296, 334, 368, 375, 418, 433, 499, 529, 576, 640, 664, 671, 701, 716, 761, 770, 828, 852, 867, 880, 924, 944, 984, 997, 1000, 1035, 1045, 1096, 1118, 1134, 1158, 1163, 1194, 1217, 1238, 1245, 1292, 1334, 1349, 1374, 1384, 1391, 1424, 1447, 1463, 1497, 1503, 1514, 1536, 1586, 1652, 1657, 1719, 2961, 2975, 3061, 3084, 3127, 3138, 3186, 3188, 3232, 3235, 3235, 3688
Zero-point energy: 134.7 kcal/mol
Entropy at 298.15 K (vibrations below 60 cm^-1 counted as 60): 497.6 J/(mol K)
Rotational constants (GHz): 1.310, 0.304, 0.284